## Enthalpies of isomers, computed (gas phase, 298.15 K)

### C12H22N2O (±1 kJ/mol)

isomer: ΔH relative to the lowest isomer listed (kJ/mol)
NC[C@]1(/C=C\[C@H]2CN2)CCCCC[C@H]1O: 4.7
NC[C@]1(/C=C/[C@@H]2CN2)CCCCC[C@@H]1O: 0.2
NC[C@]1(/C=C/[C@H]2CN2)CCCCC[C@H]1O: 0.0
NC[C@]1(/C=C/[C@@H]2CN2)CCCCC[C@H]1O: 2.2

### C11H13NO4 (±3 kJ/mol)

COc1ccc(COC(=N)CC(=O)O)cc1: 74.3
CC(=O)OCC(=O)OCc1ccc(N)cc1: 0.0
COCC(=O)O/N=C/c1ccc(OC)cc1: 298.2
COc1cccc(C(=O)OCNC(C)=O)c1: 11.1
CC[C@H](O)C(=O)Cc1ccc([N+](=O)[O-])cc1: 312.3
COc1ccc(CC(=N)OCC(=O)O)cc1: 71.7

### C10H12N4O3S2 (±3 kJ/mol)

COc1cccc(NS(=O)(=O)c2cncs2)c1NN: 77.5
COC(=O)[C@H](CN)c1ncsc1COc1cnns1: 39.4
C[C@H](CNS(=O)(=O)c1nccs1)Oc1cncnc1: 0.0

### C9H18N6S (±1.1 kJ/mol)

NC[C@H]1CC[C@@H](SCn2ncc(NN)n2)C1: 0.0
NC[C@H]1CC[C@H](SCn2ncc(NN)n2)C1: 3.6

### C10H14O (±0.9 kJ/mol)

CC#C/C=C/OCC1CCC1: 0.0
CC#C/C=C\OCC1CCC1: 5.0

### C3H9N3O4S (±2 kJ/mol)

NCCNS(=O)(=O)C[N+](=O)[O-]: 22.1
NCCS(=O)(=O)NC[N+](=O)[O-]: 0.0